Calculated electron affinities of radicals (gas phase, 298.15 K, ±2 kJ/mol)

radical	anion	electron affinity (kJ/mol)
[CH2]C(=O)Nc1cocc1C	[CH2-]C(=O)Nc1cocc1C	172
[CH2]C(=O)Nc1cocc1C(C)=O	[CH2-]C(=O)Nc1cocc1C(C)=O	174
[CH2]C(=O)Nc1cocc1C(C)C	[CH2-]C(=O)Nc1cocc1C(C)C	175
[CH2]C(=O)Nc1cocc1-c1ccccc1	[CH2-]C(=O)Nc1cocc1-c1ccccc1	180
C=Cc1cocc1[S]	C=Cc1cocc1[S-]	219
[CH2]C(=O)c1cocc1NC(C)=O	[CH2-]C(=O)c1cocc1NC(C)=O	221
CC(=O)[N]c1cocc1C	CC(=O)[N-]c1cocc1C	243
CC(=O)[N]c1cocc1C(C)C	CC(=O)[N-]c1cocc1C(C)C	248
CC(=O)[N]c1cocc1-c1ccccc1	CC(=O)[N-]c1cocc1-c1ccccc1	264
CC(=O)[N]c1cocc1C(C)=O	CC(=O)[N-]c1cocc1C(C)=O	285